Conformers (calculated, isolated molecules, atoms numbered as in the SMILES, hydrogens last, from a machine-learned potential, ±0.1 kcal/mol)

Br[C@H]1CO[C@H](CSc2nn[nH]n2)C1:

conformer	shape	energy above the lowest (kcal/mol)
1	O4-C5-C6-S7 -62°; C5-C6-S7-C8 -98°; C6-S7-C8-N9 5°	0.00
2	O4-C5-C6-S7 -63°; C5-C6-S7-C8 -104°; C6-S7-C8-N9 4°	0.35
3	O4-C5-C6-S7 -63°; C5-C6-S7-C8 -97°; C6-S7-C8-N9 -179°	0.58
4	O4-C5-C6-S7 -66°; C5-C6-S7-C8 77°; C6-S7-C8-N9 51°	0.84
5	O4-C5-C6-S7 -180°; C5-C6-S7-C8 -77°; C6-S7-C8-N9 -7°	1.07

Br[C@H]1CO[C@@H](CSc2nn[nH]n2)C1:

conformer	shape	energy above the lowest (kcal/mol)
1	O4-C5-C6-S7 62°; C5-C6-S7-C8 99°; C6-S7-C8-N9 -3°	0.00
2	O4-C5-C6-S7 -175°; C5-C6-S7-C8 76°; C6-S7-C8-N9 -176°	0.43
3	O4-C5-C6-S7 178°; C5-C6-S7-C8 77°; C6-S7-C8-N9 3°	0.57
4	O4-C5-C6-S7 61°; C5-C6-S7-C8 99°; C6-S7-C8-N9 177°	0.73
5	O4-C5-C6-S7 -64°; C5-C6-S7-C8 -77°; C6-S7-C8-N9 -4°	0.75

Br[C@H]1CO[C@H](/N=N/[C@@H]2CCCCCO2)C1:

conformer	shape	energy above the lowest (kcal/mol)
1	O4-C5-N6-N7 -19°; N6-N7-C8-C9 -102°	0.00
2	O4-C5-N6-N7 127°; N6-N7-C8-C9 -94°	0.20
3	O4-C5-N6-N7 -21°; N6-N7-C8-C9 -130°	2.17
4	O4-C5-N6-N7 130°; N6-N7-C8-C9 -107°	2.80